Calculated forces (eV/Å, ±0.009) and positions (Å), distorted molecules. Atoms in the order of the SMILES, hydrogens last

C#CCc1ccc(S(C)(=O)=O)[nH]1:

Energy above the relaxed shape: 3.014 eV

atom Fx Fy Fz x y z
C1 -0.089 4.492 1.590 0.468 1.391 3.535
C2 0.807 3.058 2.239 0.307 0.321 3.040
C3 -0.039 -6.744 -1.916 0.251 -0.952 2.627
C4 0.179 -6.704 3.162 -0.089 -0.951 1.135
C5 -0.316 -0.446 0.139 -0.357 -2.046 0.304
C6 -0.351 -2.714 0.690 -0.655 -1.547 -1.010
C7 1.615 1.984 0.848 -0.584 -0.209 -0.884
S8 -0.679 4.162 6.588 -0.600 0.973 -2.158
C9 3.514 -6.801 2.529 0.919 1.103 -2.934
O10 -2.750 -1.831 -3.885 -1.599 0.644 -3.035
O11 1.612 -1.852 -1.531 -0.877 2.224 -1.382
N12 -1.195 2.107 -7.707 -0.153 0.110 0.500
H13 0.053 -2.718 -1.132 0.482 2.464 3.973
H14 1.202 0.863 -0.913 -0.544 -1.559 3.206
H15 -1.924 1.458 0.095 1.261 -1.573 2.718
H16 0.270 0.200 -0.295 -0.489 -3.057 0.680
H17 0.607 1.424 1.289 -0.967 -2.203 -1.889
H18 -1.398 0.291 -1.681 1.732 1.210 -2.110
H19 0.010 3.177 -2.804 0.834 1.799 -3.636
H20 -1.064 3.368 1.647 1.207 -0.034 -3.505
H21 -0.066 3.226 1.046 -0.261 0.973 0.877

C=C[C@H](OC(F)(F)F)SC#N:

Energy above the relaxed shape: 3.222 eV

atom Fx Fy Fz x y z
C1 7.655 -1.327 -5.387 0.734 -1.381 -1.402
C2 -9.783 1.986 7.526 -0.281 -1.259 -0.763
C3 -4.596 -1.649 -0.960 -0.598 -0.026 0.188
O4 3.101 5.218 -1.182 0.378 0.841 0.186
C5 6.947 -1.921 -10.320 0.011 2.213 0.109
F6 -1.974 -2.282 0.987 1.153 3.028 -0.026
F7 -5.626 2.998 6.685 -0.700 2.566 0.952
F8 0.917 -1.253 3.144 -0.622 2.506 -1.235
S9 -2.429 1.370 -0.784 -0.879 -0.441 2.047
C10 -3.939 3.841 -0.460 0.359 -1.441 2.357
N11 5.770 -5.464 0.222 1.131 -2.230 2.313
H12 0.229 0.143 0.030 0.865 -2.261 -2.023
H13 0.293 0.153 -0.008 1.500 -0.630 -1.422
H14 0.723 0.178 -0.495 -1.117 -1.973 -0.641
H15 2.714 -1.991 1.002 -1.684 0.547 -0.148

N=C(N)Cc1ccco1:

Energy above the relaxed shape: 1.248 eV

atom Fx Fy Fz x y z
N1 -14.052 0.231 -1.670 -2.729 1.069 0.564
C2 18.256 -0.404 2.109 -1.616 1.006 0.710
N3 -2.244 -0.397 0.142 -0.695 2.132 0.654
C4 -1.297 0.338 -0.306 -0.692 -0.260 1.087
C5 -0.244 0.280 0.056 0.352 -0.619 0.091
C6 0.001 -0.036 -0.054 0.429 -1.565 -0.878
C7 -0.033 -0.044 -0.017 1.692 -1.379 -1.530
C8 0.008 0.039 0.032 2.285 -0.335 -0.909
O9 0.015 -0.027 -0.007 1.485 0.145 0.086
H10 -0.497 0.224 -0.106 -3.156 0.161 0.710
H11 -0.168 -0.390 -0.128 0.272 2.016 0.409
H12 0.282 0.247 -0.067 -1.160 2.923 0.241
H13 0.102 -0.281 0.069 -1.392 -1.088 1.167
H14 -0.153 0.221 -0.062 -0.225 -0.114 2.062
H15 0.019 0.008 0.009 -0.322 -2.302 -1.100
H16 0.008 -0.001 -0.003 2.098 -1.949 -2.346
H17 -0.005 -0.009 0.003 3.226 0.167 -1.037

CO[C@H](CC=O)CCC(=O)O:

Energy above the relaxed shape: 0.327 eV

atom Fx Fy Fz x y z
C1 1.823 -0.784 -0.660 -0.661 0.807 -2.273
O2 -0.004 0.366 0.453 -0.036 -0.160 -1.432
C3 -1.378 -0.304 0.196 0.382 0.392 -0.169
C4 -0.421 0.234 -1.853 1.723 1.077 -0.268
C5 2.787 -0.147 2.071 2.780 0.124 -0.687
O6 -2.116 0.207 -1.511 3.832 -0.027 -0.029
C7 0.998 1.482 0.064 0.405 -0.769 0.855
C8 -0.909 1.681 -0.222 -0.935 -1.405 1.078
C9 0.151 -0.418 0.336 -1.928 -0.470 1.784
O10 -0.456 -1.034 -0.515 -1.686 0.625 2.249
O11 0.953 1.143 0.150 -3.165 -1.080 1.884
H12 -0.515 -0.268 -0.055 0.071 1.596 -2.538
H13 0.068 0.229 -0.096 -0.961 0.250 -3.158
H14 -1.084 0.585 0.763 -1.514 1.234 -1.830
H15 0.400 -0.475 0.027 -0.376 1.152 0.129
H16 0.042 -0.319 0.165 1.644 1.853 -1.055
H17 0.401 0.271 1.164 1.973 1.602 0.612
H18 -0.114 -0.151 -0.318 2.612 -0.469 -1.581
H19 -0.430 -0.795 -0.827 0.817 -0.301 1.798
H20 -0.193 0.047 0.300 1.128 -1.502 0.471
H21 0.056 -0.159 -0.278 -1.414 -1.677 0.146
H22 0.011 -1.107 0.775 -0.853 -2.280 1.659
H23 -0.068 -0.284 -0.127 -3.692 -0.428 2.376

NC(=O)[C@H]1NC(=O)[C@H]1C1CC1:

Energy above the relaxed shape: 1.391 eV

atom Fx Fy Fz x y z
N1 4.994 -0.668 1.194 1.237 1.917 -0.811
C2 -3.614 -1.343 -0.367 0.058 1.595 -1.195
O3 -0.253 0.354 -0.230 -0.887 2.365 -1.235
C4 2.320 -0.076 -2.414 -0.214 0.134 -1.541
N5 -3.166 3.901 0.252 1.080 -0.784 -1.529
C6 -1.816 5.495 -3.460 0.490 -1.622 -0.622
O7 2.336 -7.969 3.679 0.928 -2.608 -0.318
C8 -1.456 -0.259 1.220 -0.791 -0.779 -0.502
C9 -0.901 1.399 0.188 -1.053 -0.144 0.852
C10 0.046 -1.860 0.087 -0.893 -0.959 2.072
C11 1.691 -3.767 -3.613 0.095 0.118 1.863
H12 -0.156 0.356 0.031 1.432 2.842 -0.492
H13 -1.496 1.083 -0.397 1.989 1.199 -0.658
H14 0.383 -0.092 1.046 -0.719 0.129 -2.545
H15 0.879 -0.749 -0.697 1.718 -0.851 -2.273
H16 1.181 0.470 0.496 -1.717 -1.323 -0.870
H17 1.314 -1.146 -0.087 -1.889 0.633 0.855
H18 -1.027 0.470 0.783 -1.548 -0.862 2.885
H19 0.385 0.682 -0.197 -0.649 -2.026 1.962
H20 -0.151 3.010 2.017 0.046 0.921 2.452
H21 -1.495 0.710 0.470 1.133 -0.229 1.545

OCCc1ccc(C2CC2)[nH]1:

Energy above the relaxed shape: 0.352 eV

atom Fx Fy Fz x y z
O1 0.786 0.620 0.932 3.039 0.458 0.710
C2 -1.040 -0.948 0.924 3.028 -0.940 0.929
C3 -1.245 2.701 -0.469 2.214 -1.612 -0.168
C4 1.604 -1.163 0.256 0.724 -1.215 -0.111
C5 -1.750 1.830 -0.245 -0.373 -2.040 -0.134
C6 1.936 1.027 0.220 -1.547 -1.158 -0.084
C7 -1.483 -2.483 0.145 -1.038 0.166 0.020
C8 -0.031 -0.032 -1.977 -1.777 1.416 0.189
C9 -0.347 -0.125 1.071 -1.947 2.316 -1.053
C10 -0.186 0.791 0.480 -3.108 1.564 -0.470
N11 -0.116 0.588 -0.179 0.315 0.074 0.020
H12 -0.630 -0.378 -1.045 3.524 0.855 1.470
H13 0.612 0.028 -0.063 4.018 -1.365 0.936
H14 0.293 0.190 -0.725 2.565 -1.173 1.925
H15 0.305 -1.372 0.137 2.245 -2.660 -0.119
H16 -0.131 -0.358 0.344 2.636 -1.262 -1.132
H17 0.320 -0.549 -0.015 -0.435 -3.093 -0.257
H18 0.048 -0.110 -0.003 -2.593 -1.412 -0.086
H19 0.331 0.695 1.304 -1.697 1.924 1.096
H20 0.032 0.091 -0.118 -1.913 3.379 -0.888
H21 0.339 -0.124 -0.380 -1.566 1.946 -1.976
H22 -0.235 -0.638 -0.432 -3.493 0.743 -1.015
H23 0.178 -0.168 -0.135 -3.856 2.141 0.069
H24 0.407 -0.113 -0.024 0.906 0.877 0.111